Molecules relaxed and distorted, calculated positions (Å). Atoms in the order of the SMILES, hydrogens last

## N#CC[C@@H]1NC(=O)[C@@H]1[C@H]1CO1

Relaxed:
atom x y z
N1 3.821 -0.752 1.503
C2 2.685 -0.777 1.289
C3 1.261 -0.759 0.961
C4 1.046 -0.143 -0.414
N5 1.349 1.285 -0.502
C6 0.102 1.661 -0.931
O7 -0.372 2.713 -1.258
C8 -0.415 0.211 -0.813
C9 -1.476 -0.012 0.215
C10 -2.800 -0.504 -0.152
O11 -1.830 -1.383 0.430
H12 0.869 -1.776 0.976
H13 0.738 -0.186 1.725
H14 1.559 -0.736 -1.171
H15 2.226 1.780 -0.505
H16 -0.709 -0.214 -1.771
H17 -1.392 0.568 1.128
H18 -3.018 -0.694 -1.195
H19 -3.646 -0.278 0.482

11.9 kcal/mol higher:
atom x y z
N1 3.821 -0.752 1.503
C2 2.685 -0.777 1.289
C3 1.261 -0.759 0.961
C4 1.046 -0.143 -0.414
N5 1.349 1.285 -0.502
C6 0.102 1.661 -0.931
O7 -0.372 2.713 -1.258
C8 -0.415 0.211 -0.813
C9 -1.476 -0.012 0.215
C10 -2.800 -0.504 -0.152
O11 -1.830 -1.383 0.430
H12 0.869 -1.776 0.976
H13 0.738 -0.186 1.725
H14 1.662 -0.854 -1.322
H15 2.226 1.780 -0.505
H16 -0.709 -0.214 -1.771
H17 -1.392 0.568 1.128
H18 -3.018 -0.694 -1.195
H19 -3.646 -0.278 0.482

## Cc1cccc(P(=O)(O)O)c1

Relaxed:
atom x y z
C1 -1.479 -1.109 -2.456
C2 -1.089 -0.713 -1.060
C3 -1.860 -1.090 0.037
C4 -1.482 -0.754 1.334
C5 -0.321 -0.030 1.555
C6 0.458 0.363 0.464
P7 1.959 1.292 0.680
O8 2.691 1.583 -0.550
O9 1.447 2.523 1.537
O10 2.835 0.510 1.764
C11 0.074 0.022 -0.831
H12 -1.225 -0.327 -3.169
H13 -0.953 -2.014 -2.760
H14 -2.547 -1.305 -2.526
H15 -2.770 -1.653 -0.125
H16 -2.096 -1.060 2.170
H17 -0.021 0.233 2.560
H18 2.142 3.166 1.707
H19 3.541 0.021 1.330
H20 0.694 0.340 -1.659

37.0 kcal/mol higher:
atom x y z
C1 -1.540 -1.088 -2.446
C2 -1.137 -0.683 -1.040
C3 -1.899 -1.095 -0.021
C4 -1.516 -0.782 1.320
C5 -0.384 -0.058 1.553
C6 0.483 0.388 0.498
P7 1.966 1.325 0.683
O8 2.655 1.542 -0.559
O9 1.443 2.481 1.573
O10 2.834 0.433 1.734
C11 0.114 0.049 -0.918
H12 -1.176 -0.373 -3.176
H13 -0.988 -2.113 -2.761
H14 -2.544 -1.305 -2.596
H15 -2.777 -1.585 -0.101
H16 -2.093 -1.052 2.177
H17 -0.022 0.217 2.584
H18 2.180 3.191 1.680
H19 3.596 0.024 1.366
H20 0.731 0.346 -1.587

## CC#C[C@H]1C=C[C@@H](c2ccco2)C=C1

Relaxed:
atom x y z
C1 -0.917 -1.079 -4.537
C2 -0.957 -0.196 -3.374
C3 -0.990 0.527 -2.409
C4 -1.021 1.396 -1.224
C5 -1.812 0.756 -0.115
C6 -1.343 0.569 1.117
C7 0.039 0.965 1.558
C8 0.762 -0.195 2.165
C9 1.259 -0.432 3.406
C10 1.848 -1.738 3.364
C11 1.662 -2.187 2.101
O12 1.002 -1.263 1.354
C13 0.838 1.576 0.441
C14 0.373 1.761 -0.792
H15 -1.519 -0.677 -5.350
H16 0.104 -1.196 -4.896
H17 -1.302 -2.065 -4.283
H18 -1.537 2.318 -1.518
H19 -2.814 0.433 -0.365
H20 -1.968 0.096 1.863
H21 -0.048 1.698 2.368
H22 1.210 0.241 4.244
H23 2.340 -2.265 4.162
H24 1.925 -3.097 1.595
H25 1.857 1.857 0.677
H26 1.012 2.194 -1.551

41.3 kcal/mol higher:
atom x y z
C1 -0.945 -1.088 -4.483
C2 -0.944 -0.208 -3.345
C3 -0.893 0.513 -2.386
C4 -0.980 1.326 -1.183
C5 -1.806 0.763 -0.205
C6 -1.404 0.597 1.124
C7 0.069 1.000 1.505
C8 0.764 -0.201 2.199
C9 1.263 -0.489 3.356
C10 1.828 -1.777 3.349
C11 1.673 -2.221 2.063
O12 1.000 -1.250 1.310
C13 0.828 1.542 0.512
C14 0.373 1.815 -0.691
H15 -1.490 -0.685 -5.431
H16 0.089 -1.127 -4.871
H17 -1.312 -2.109 -4.296
H18 -1.594 2.308 -1.499
H19 -2.845 0.401 -0.380
H20 -2.009 0.085 1.900
H21 -0.017 1.636 2.327
H22 1.214 0.167 4.224
H23 2.327 -2.278 4.171
H24 1.969 -3.172 1.568
H25 1.852 1.865 0.616
H26 1.008 2.215 -1.583

## CSc1ccnc(CCO)n1

83.2 kcal/mol higher:
atom x y z
C1 -2.598 2.578 -0.361
S2 -3.308 0.976 -0.086
C3 -1.766 0.003 0.117
C4 -1.875 -1.357 0.434
C5 -0.785 -2.053 0.588
N6 0.524 -1.594 0.311
C7 0.592 -0.265 -0.012
C8 1.928 0.249 -0.273
C9 2.948 -0.358 0.196
O10 3.217 -1.681 -0.462
N11 -0.594 0.608 -0.156
H12 -2.028 2.555 -1.332
H13 -1.944 3.084 0.321
H14 -3.384 3.268 -0.364
H15 -3.016 -1.859 0.603
H16 -0.761 -3.058 0.778
H17 1.890 0.515 -1.391
H18 1.836 1.364 0.097
H19 4.006 0.159 0.143
H20 2.902 -0.559 1.317
H21 2.308 -2.281 -0.201

Relaxed:
atom x y z
C1 -2.545 2.532 -0.438
S2 -3.237 0.935 0.004
C3 -1.788 -0.034 0.114
C4 -1.913 -1.386 0.462
C5 -0.743 -2.105 0.531
N6 0.461 -1.562 0.285
C7 0.473 -0.268 -0.029
C8 1.798 0.381 -0.315
C9 2.994 -0.385 0.227
O10 3.190 -1.622 -0.423
N11 -0.607 0.524 -0.127
H12 -2.027 2.472 -1.389
H13 -1.862 2.875 0.332
H14 -3.395 3.207 -0.514
H15 -2.873 -1.834 0.663
H16 -0.750 -3.154 0.792
H17 1.899 0.484 -1.398
H18 1.770 1.390 0.098
H19 3.897 0.201 0.062
H20 2.881 -0.524 1.307
H21 2.384 -2.123 -0.247